# Reaction enthalpies from bond strengths (computed, isolated molecules, 298.15 K, bond dissociation enthalpies in kJ/mol, from a machine-learned potential, ±2 kJ/mol)

CSC1CCCC(C)O1 + chlorine (ClCl) → hydrogen chloride (Cl) + CSC1(Cl)CCCC(C)O1; broken H-C in CSC1CCCC(C)O1 385.6, Cl-Cl in chlorine (ClCl) 242.0; formed H-Cl in hydrogen chloride (Cl) 431.1, C-Cl in CSC1(Cl)CCCC(C)O1 332.8; ΔH 627.6 - 763.9 = -136.3 kJ/mol